Computed effects of one substituent (isolated molecules, 298.15 K, machine-learned potential, ±0.5 kcal/mol)

Bond dissociation enthalpy

substituent: molecule, product, bond dissociation enthalpy (kcal/mol)
- acetoxy: CC(=O)Oc1ccc(-c2ccccc2)o1, CC(=O)Oc1c[c]c(-c2ccccc2)o1 + [H], 119.5
- ethyl: CCc1ccc(-c2ccccc2)o1, CCc1c[c]c(-c2ccccc2)o1 + [H], 119.4
- aminomethyl: NCc1ccc(-c2ccccc2)o1, NCc1c[c]c(-c2ccccc2)o1 + [H], 119.4
- methoxycarbonyl: COC(=O)c1ccc(-c2ccccc2)o1, COC(=O)c1c[c]c(-c2ccccc2)o1 + [H], 119.8
- isopropyl: CC(C)c1ccc(-c2ccccc2)o1, CC(C)c1c[c]c(-c2ccccc2)o1 + [H], 119.4
- methoxy: COc1ccc(-c2ccccc2)o1, COc1c[c]c(-c2ccccc2)o1 + [H], 119.3
- chloro: Clc1ccc(-c2ccccc2)o1, Clc1c[c]c(-c2ccccc2)o1 + [H], 119.7
- hydroxymethyl: OCc1ccc(-c2ccccc2)o1, OCc1c[c]c(-c2ccccc2)o1 + [H], 119.5
- acetamido: CC(=O)Nc1ccc(-c2ccccc2)o1, CC(=O)Nc1c[c]c(-c2ccccc2)o1 + [H], 119.4
- formyl: O=Cc1ccc(-c2ccccc2)o1, O=Cc1c[c]c(-c2ccccc2)o1 + [H], 119.7
- trifluoromethyl: FC(F)(F)c1ccc(-c2ccccc2)o1, FC(F)(F)c1c[c]c(-c2ccccc2)o1 + [H], 120.2
- ethynyl: C#Cc1ccc(-c2ccccc2)o1, C#Cc1c[c]c(-c2ccccc2)o1 + [H], 119.7
- H: (2-furyl)benzene (c1ccc(-c2ccco2)cc1), [c]1ccoc1-c1ccccc1 + [H], 119.6
- acetyl: CC(=O)c1ccc(-c2ccccc2)o1, CC(=O)c1c[c]c(-c2ccccc2)o1 + [H], 119.7
- nitro: O=[N+]([O-])c1ccc(-c2ccccc2)o1, O=[N+]([O-])c1c[c]c(-c2ccccc2)o1 + [H], 120.2
- phenyl: c1ccc(-c2ccc(-c3ccccc3)o2)cc1, [c]1cc(-c2ccccc2)oc1-c1ccccc1 + [H], 119.6
- cyclopropyl: c1ccc(-c2ccc(C3CC3)o2)cc1, [c]1cc(C2CC2)oc1-c1ccccc1 + [H], 119.3
- methylthio: CSc1ccc(-c2ccccc2)o1, CSc1c[c]c(-c2ccccc2)o1 + [H], 119.3
- fluoro: Fc1ccc(-c2ccccc2)o1, Fc1c[c]c(-c2ccccc2)o1 + [H], 119.7
- carboxy: O=C(O)c1ccc(-c2ccccc2)o1, O=C(O)c1c[c]c(-c2ccccc2)o1 + [H], 119.9
- dimethylamino: CN(C)c1ccc(-c2ccccc2)o1, CN(C)c1c[c]c(-c2ccccc2)o1 + [H], 119.1
- benzyl: c1ccc(Cc2ccc(-c3ccccc3)o2)cc1, [c]1cc(Cc2ccccc2)oc1-c1ccccc1 + [H], 119.4
- hydroxy: Oc1ccc(-c2ccccc2)o1, Oc1c[c]c(-c2ccccc2)o1 + [H], 119.4
- methyl: Cc1ccc(-c2ccccc2)o1, Cc1c[c]c(-c2ccccc2)o1 + [H], 119.4
- bromo: Brc1ccc(-c2ccccc2)o1, Brc1c[c]c(-c2ccccc2)o1 + [H], 119.6
- methylsulfonyl: CS(=O)(=O)c1ccc(-c2ccccc2)o1, CS(=O)(=O)c1c[c]c(-c2ccccc2)o1 + [H], 120.0
- mercapto: Sc1ccc(-c2ccccc2)o1, Sc1c[c]c(-c2ccccc2)o1 + [H], 119.4
- cyano: N#Cc1ccc(-c2ccccc2)o1, N#Cc1c[c]c(-c2ccccc2)o1 + [H], 120.3
- vinyl: C=Cc1ccc(-c2ccccc2)o1, C=Cc1c[c]c(-c2ccccc2)o1 + [H], 119.6
- tert-butyl: CC(C)(C)c1ccc(-c2ccccc2)o1, CC(C)(C)c1c[c]c(-c2ccccc2)o1 + [H], 119.3
- amino: Nc1ccc(-c2ccccc2)o1, Nc1c[c]c(-c2ccccc2)o1 + [H], 119.2
- carbamoyl: NC(=O)c1ccc(-c2ccccc2)o1, NC(=O)c1c[c]c(-c2ccccc2)o1 + [H], 119.8

Deprotonation enthalpy

substituent: molecule, product, deprotonation enthalpy (kcal/mol)
- methoxycarbonyl: C=CCOC(C=C)C(=O)OC, C=CCO[C-](C=C)C(=O)OC, 353.8
- carboxy: C=CCOC(C=C)C(=O)O, C=CCO[C-](C=C)C(=O)O, 349.7
- acetyl: C=CCOC(C=C)C(C)=O, C=CCO[C-](C=C)C(C)=O, 350.6
- formyl: C=CCOC(C=C)C=O, C=CCO[C-](C=C)C=O, 348.1
- methylsulfonyl: C=CCOC(C=C)S(C)(=O)=O, C=CCO[C-](C=C)S(C)(=O)=O, 354.7
- nitro: C=CCOC(C=C)[N+](=O)[O-], C=CCO[C-](C=C)[N+](=O)[O-], 343.3
- cyano: C=CCOC(C#N)C=C, C=CCO[C-](C#N)C=C, 353.3
- carbamoyl: C=CCOC(C=C)C(N)=O, C=CCO[C-](C=C)C(N)=O, 356.3

- carbamoyl: CN(CC(N)=O)C(=O)CF, CN([CH-]C(N)=O)C(=O)CF, 357.1
- methylsulfonyl: CN(CS(C)(=O)=O)C(=O)CF, CN([CH-]S(C)(=O)=O)C(=O)CF, 350.7
- acetyl: CC(=O)CN(C)C(=O)CF, CC(=O)[CH-]N(C)C(=O)CF, 349.4
- carboxy: CN(CC(=O)O)C(=O)CF, CN([CH-]C(=O)O)C(=O)CF, 351.7
- cyano: CN(CC#N)C(=O)CF, CN([CH-]C#N)C(=O)CF, 351.2
- nitro: CN(C[N+](=O)[O-])C(=O)CF, CN([CH-][N+](=O)[O-])C(=O)CF, 339.6
- formyl: CN(CC=O)C(=O)CF, CN([CH-]C=O)C(=O)CF, 342.9
- methoxycarbonyl: COC(=O)CN(C)C(=O)CF, COC(=O)[CH-]N(C)C(=O)CF, 351.6